Isomers of C11H22N2O2 (computed, gas phase, 298.15 K, ±0.2 kcal/mol)

isomer	ΔH relative to the lowest isomer listed (kcal/mol)
CC(C)[C@]1(N(O)/C=N/O)CCC[C@H](C)C1	0.0
CC(C)[C@]1(N(O)/C=N\O)CCC[C@H](C)C1	0.7
CC(C)[C@]1(N(O)/C=N/O)CCC[C@@H](C)C1	3.1
CC(C)[C@]1(N(O)/C=N\O)CCC[C@@H](C)C1	3.7